Reaction energies (calculated, isolated molecules, 298.15 K, machine-learned potential, ±0.03 eV):

reaction: type; heat of reaction (eV); ΔG (eV)
C1CC2CCC2CCN1 + chlorine (ClCl) = ClC12CCNCCC1CC2 + hydrogen chloride (Cl): chlorination of a saturated carbon; -1.487; -1.452
C1CC2CCC2CCN1 + chlorine (ClCl) = ClC1CNCCC2CCC12 + hydrogen chloride (Cl): chlorination of a saturated carbon; -1.390; -1.361
C1CC2CCC2CCN1 + hydrogen ([H][H]) = C1CCCCNCCC1: opening of the four-membered ring with hydrogen; -1.101; -0.727
C1CC2CCC2CCN1 + hydrogen ([H][H]) = CC1CCNCCC1C: opening of the four-membered ring with hydrogen; -1.353; -1.013